Conformers (computed, gas phase, atoms numbered as in the SMILES, hydrogens last, ±0.1 kcal/mol)

CO[C@H](Br)CCC(=O)O

{"conformer": "1", "shape": "C1-O2-C3-Br4 -71°; O2-C3-C5-C6 -58°; C3-C5-C6-C7 -67°; C5-C6-C7-O8 -1°; C6-C7-O9-H18 179°", "energy_above_the_lowest_kcal_per_mol": 0.00}
{"conformer": "2", "shape": "C1-O2-C3-Br4 -70°; O2-C3-C5-C6 54°; C3-C5-C6-C7 -179°; C5-C6-C7-O8 -2°; C6-C7-O9-H18 180°", "energy_above_the_lowest_kcal_per_mol": 0.30}
{"conformer": "3", "shape": "C1-O2-C3-Br4 -70°; O2-C3-C5-C6 -176°; C3-C5-C6-C7 175°; C5-C6-C7-O8 2°; C6-C7-O9-H18 -180°", "energy_above_the_lowest_kcal_per_mol": 1.09}
{"conformer": "4", "shape": "C1-O2-C3-Br4 -70°; O2-C3-C5-C6 -62°; C3-C5-C6-C7 -177°; C5-C6-C7-O8 1°; C6-C7-O9-H18 -180°", "energy_above_the_lowest_kcal_per_mol": 1.11}
{"conformer": "5", "shape": "C1-O2-C3-Br4 -76°; O2-C3-C5-C6 -69°; C3-C5-C6-C7 63°; C5-C6-C7-O8 -117°; C6-C7-O9-H18 -178°", "energy_above_the_lowest_kcal_per_mol": 1.45}

18
CO[C@H](Br)CCC(=O)O conformer 1, 0.00 kcal/mol
C 0.0400 2.3607 1.2122
O -0.6545 1.3070 0.5625
C -0.1060 0.9338 -0.6366
Br -0.3982 2.3353 -2.0311
C -0.7611 -0.3388 -1.1189
C -0.6222 -1.4773 -0.1179
C 0.7952 -1.9436 0.0575
O 1.7598 -1.5074 -0.5166
O 0.8796 -2.9436 0.9570
H -0.0485 3.2832 0.6386
H -0.4223 2.4833 2.1859
H 1.0952 2.1064 1.3318
H 0.9794 0.8655 -0.5922
H -0.3150 -0.6127 -2.0725
H -1.8179 -0.1347 -1.2851
H -1.2093 -2.3387 -0.4384
H -1.0062 -1.1894 0.8602
H 1.8121 -3.1891 1.0035

18
CO[C@H](Br)CCC(=O)O conformer 2, 0.30 kcal/mol
C 0.7440 2.8231 0.8305
O 0.3994 1.4532 0.6891
C 0.7554 0.9051 -0.5114
Br -0.3726 1.6387 -2.0042
C 0.6017 -0.5942 -0.4612
C -0.7865 -1.0329 -0.0359
C -0.9024 -2.5273 0.0229
O -0.0391 -3.3156 -0.2631
O -2.1247 -2.9121 0.4441
H 1.8091 2.9705 0.6403
H 0.5123 3.0966 1.8538
H 0.1631 3.4334 0.1393
H 1.7538 1.2118 -0.8229
H 1.3397 -0.9669 0.2516
H 0.8535 -1.0108 -1.4341
H -1.5448 -0.6641 -0.7280
H -1.0446 -0.6311 0.9433
H -2.1174 -3.8774 0.4460

18
CO[C@H](Br)CCC(=O)O conformer 3, 1.09 kcal/mol
C -2.6376 0.7384 1.8868
O -1.9642 0.5964 0.6456
C -0.6210 0.3775 0.7564
Br 0.3168 2.0291 1.4074
C -0.0713 -0.0170 -0.5902
C 1.4034 -0.3674 -0.5581
C 1.8817 -0.8741 -1.8886
O 1.2196 -0.9647 -2.8884
O 3.1827 -1.2267 -1.8429
H -3.6953 0.8039 1.6579
H -2.3103 1.6436 2.3975
H -2.4508 -0.1283 2.5244
H -0.3840 -0.3398 1.5452
H -0.6503 -0.8806 -0.9208
H -0.2625 0.7848 -1.3011
H 2.0128 0.4963 -0.2914
H 1.6202 -1.1341 0.1884
H 3.4102 -1.5373 -2.7281

18
CO[C@H](Br)CCC(=O)O conformer 4, 1.11 kcal/mol
C 1.5720 -1.7923 -1.7653
O 1.2383 -0.9585 -0.6665
C 0.7296 0.2624 -1.0215
Br 2.1336 1.4258 -1.8324
C 0.1822 0.9604 0.1972
C -0.9631 0.1633 0.8014
C -1.5754 0.8649 1.9799
O -1.2491 1.9394 2.4093
O -2.5711 0.1348 2.5243
H 2.4075 -1.3699 -2.3229
H 0.7134 -1.9108 -2.4300
H 1.8506 -2.7549 -1.3504
H 0.0002 0.1772 -1.8299
H 0.9847 1.0816 0.9229
H -0.1539 1.9561 -0.0827
H -1.7590 -0.0091 0.0732
H -0.6297 -0.8212 1.1273
H -2.9107 0.6510 3.2660

CO[C@H](Br)C[N+](=O)[O-]

{"conformer": "1", "shape": "C1-O2-C3-Br4 -75°; O2-C3-C5-N6 -65°; C3-C5-N6-O7 -43°", "energy_above_the_lowest_kcal_per_mol": 0.00}
{"conformer": "2", "shape": "C1-O2-C3-Br4 -70°; O2-C3-C5-N6 -175°; C3-C5-N6-O7 49°", "energy_above_the_lowest_kcal_per_mol": 1.45}
{"conformer": "3", "shape": "C1-O2-C3-Br4 67°; O2-C3-C5-N6 -57°; C3-C5-N6-O7 114°", "energy_above_the_lowest_kcal_per_mol": 2.16}
{"conformer": "4", "shape": "C1-O2-C3-Br4 67°; O2-C3-C5-N6 -169°; C3-C5-N6-O7 -133°", "energy_above_the_lowest_kcal_per_mol": 4.02}
{"conformer": "5", "shape": "C1-O2-C3-Br4 -68°; O2-C3-C5-N6 56°; C3-C5-N6-O7 -90°", "energy_above_the_lowest_kcal_per_mol": 4.52}

14
CO[C@H](Br)C[N+](=O)[O-] conformer 1, 0.00 kcal/mol
C -1.5898 -0.7162 1.2771
O -0.9857 -0.0280 0.1886
C 0.2976 0.3626 0.4267
Br 0.3904 1.9375 1.6371
C 0.9143 0.7983 -0.8755
N 1.0009 -0.3741 -1.8066
O 1.3761 -1.4344 -1.3299
O 0.7199 -0.1790 -2.9746
H -2.5612 -1.0474 0.9294
H -1.7058 -0.0455 2.1284
H -0.9838 -1.5773 1.5625
H 0.8861 -0.3959 0.9381
H 0.3091 1.5496 -1.3699
H 1.9317 1.1496 -0.7313

14
CO[C@H](Br)C[N+](=O)[O-] conformer 2, 1.45 kcal/mol
C 0.0509 1.3252 -1.9829
O -0.1746 1.1613 -0.5878
C -0.0229 -0.1246 -0.1518
Br -1.4713 -1.3148 -0.8037
C -0.0771 -0.0862 1.3568
N 0.1989 -1.4331 1.9324
O 1.1822 -2.0200 1.5054
O -0.5533 -1.8401 2.7988
H -0.7289 0.8212 -2.5527
H 0.0235 2.3917 -2.1748
H 1.0265 0.9221 -2.2604
H 0.8827 -0.6036 -0.5203
H 0.7112 0.5683 1.7245
H -1.0479 0.2326 1.7165

14
CO[C@H](Br)C[N+](=O)[O-] conformer 3, 2.16 kcal/mol
C -0.8820 1.2142 -1.0455
O -0.5255 -0.1539 -1.2385
C -0.4819 -0.9415 -0.1257
Br -2.2717 -1.2254 0.6878
C 0.3896 -0.4279 1.0063
N 1.7769 -0.2314 0.4796
O 2.2037 0.9105 0.4209
O 2.3746 -1.2361 0.1318
H -0.0940 1.7571 -0.5254
H -1.0070 1.6260 -2.0400
H -1.8212 1.2869 -0.4972
H -0.1694 -1.9293 -0.4430
H 0.4538 -1.1739 1.7912
H 0.0540 0.5248 1.3977

14
CO[C@H](Br)C[N+](=O)[O-] conformer 4, 4.02 kcal/mol
C 1.7589 0.4320 1.0804
O 0.6954 1.2806 0.6617
C -0.4680 0.6613 0.2895
Br -1.3735 -0.2255 1.8138
C -0.2772 -0.3717 -0.8070
N -1.5966 -0.8057 -1.3532
O -1.7821 -2.0024 -1.4828
O -2.3847 0.0769 -1.6547
H 1.4196 -0.2473 1.8622
H 2.5265 1.0888 1.4733
H 2.1670 -0.1370 0.2444
H -1.1670 1.4280 -0.0206
H 0.2271 -1.2686 -0.4689
H 0.2545 0.0905 -1.6383

COC[C@H](Br)CC(=O)OC

{"conformer": "1", "shape": "C1-O2-C3-C4 82°; O2-C3-C4-Br5 177°; C3-C4-C6-C7 -75°; C4-C6-C7-O8 -45°; C6-C7-O9-C10 180°", "energy_above_the_lowest_kcal_per_mol": 0.00}
{"conformer": "2", "shape": "C1-O2-C3-C4 78°; O2-C3-C4-Br5 -179°; C3-C4-C6-C7 -167°; C4-C6-C7-O8 35°; C6-C7-O9-C10 -178°", "energy_above_the_lowest_kcal_per_mol": 0.43}
{"conformer": "3", "shape": "C1-O2-C3-C4 180°; O2-C3-C4-Br5 -177°; C3-C4-C6-C7 180°; C4-C6-C7-O8 -135°; C6-C7-O9-C10 -179°", "energy_above_the_lowest_kcal_per_mol": 0.44}
{"conformer": "4", "shape": "C1-O2-C3-C4 -170°; O2-C3-C4-Br5 -174°; C3-C4-C6-C7 -65°; C4-C6-C7-O8 126°; C6-C7-O9-C10 176°", "energy_above_the_lowest_kcal_per_mol": 0.78}
{"conformer": "5", "shape": "C1-O2-C3-C4 -176°; O2-C3-C4-Br5 180°; C3-C4-C6-C7 -76°; C4-C6-C7-O8 -52°; C6-C7-O9-C10 -179°", "energy_above_the_lowest_kcal_per_mol": 0.92}

COC[C@H](Br)CCC#N

{"conformer": "1", "shape": "C1-O2-C3-C4 177°; O2-C3-C4-Br5 -176°; C3-C4-C6-C7 -176°; C4-C6-C7-C8 59°", "energy_above_the_lowest_kcal_per_mol": 0.00}
{"conformer": "2", "shape": "C1-O2-C3-C4 77°; O2-C3-C4-Br5 -178°; C3-C4-C6-C7 -172°; C4-C6-C7-C8 60°", "energy_above_the_lowest_kcal_per_mol": 0.20}
{"conformer": "3", "shape": "C1-O2-C3-C4 179°; O2-C3-C4-Br5 -174°; C3-C4-C6-C7 -174°; C4-C6-C7-C8 179°", "energy_above_the_lowest_kcal_per_mol": 0.43}
{"conformer": "4", "shape": "C1-O2-C3-C4 -176°; O2-C3-C4-Br5 70°; C3-C4-C6-C7 -173°; C4-C6-C7-C8 59°", "energy_above_the_lowest_kcal_per_mol": 0.55}
{"conformer": "5", "shape": "C1-O2-C3-C4 178°; O2-C3-C4-Br5 177°; C3-C4-C6-C7 54°; C4-C6-C7-C8 176°", "energy_above_the_lowest_kcal_per_mol": 0.74}

19
COC[C@H](Br)CCC#N conformer 1, 0.00 kcal/mol
C -0.4807 2.9640 0.7659
O -0.1946 1.7239 0.1555
C -0.9393 0.6799 0.7364
C -0.6137 -0.5842 -0.0312
Br -1.7390 -2.0052 0.6995
C 0.8491 -0.9638 0.0631
C 1.2304 -2.1842 -0.7742
C 0.9466 -1.9756 -2.1946
N 0.7015 -1.7815 -3.3077
H -1.5421 3.2096 0.6745
H -0.2121 2.9511 1.8260
H 0.1079 3.7185 0.2543
H -2.0121 0.8883 0.6740
H -0.6769 0.5551 1.7945
H -0.9257 -0.4808 -1.0683
H 1.1060 -1.1589 1.1050
H 1.4230 -0.0969 -0.2670
H 2.2926 -2.3960 -0.6641
H 0.6792 -3.0633 -0.4417

19
COC[C@H](Br)CCC#N conformer 2, 0.20 kcal/mol
C 1.6458 0.9032 1.7675
O 0.2819 1.2428 1.5993
C -0.0254 1.6678 0.2924
C -0.1285 0.4889 -0.6662
Br -0.4908 1.2101 -2.4465
C -1.2099 -0.4908 -0.2628
C -1.2045 -1.7809 -1.0827
C 0.0701 -2.4861 -0.9390
N 1.0984 -2.9952 -0.7956
H 1.7920 0.7057 2.8248
H 1.9215 0.0106 1.2017
H 2.2905 1.7318 1.4623
H 0.7223 2.3777 -0.0735
H -0.9883 2.1753 0.3451
H 0.8315 -0.0124 -0.7711
H -2.1859 -0.0137 -0.3552
H -1.0534 -0.7263 0.7912
H -1.3632 -1.5661 -2.1393
H -2.0038 -2.4424 -0.7523

19
COC[C@H](Br)CCC#N conformer 3, 0.43 kcal/mol
C 1.5184 -2.7348 0.3169
O 0.7327 -1.6621 -0.1584
C 1.3940 -0.4291 -0.0025
C 0.4773 0.6408 -0.5576
Br 1.4641 2.3267 -0.5080
C -0.8183 0.7561 0.2170
C -1.8029 1.7366 -0.4169
C -3.0499 1.8047 0.3432
N -4.0250 1.8454 0.9627
H 2.4695 -2.7916 -0.2201
H 1.7222 -2.6282 1.3858
H 0.9543 -3.6465 0.1470
H 2.3447 -0.4282 -0.5446
H 1.6033 -0.2279 1.0554
H 0.2909 0.4535 -1.6131
H -0.6033 1.0559 1.2436
H -1.2617 -0.2399 0.2500
H -1.3718 2.7361 -0.4630
H -2.0386 1.4326 -1.4376

19
COC[C@H](Br)CCC#N conformer 4, 0.55 kcal/mol
C -2.6485 -1.0394 -1.4035
O -1.5183 -0.8906 -0.5733
C -0.5137 -0.1373 -1.1992
C 0.7102 -0.0956 -0.3159
Br 1.5416 -1.8677 -0.2639
C 0.3980 0.3739 1.0920
C 1.6385 0.5784 1.9608
C 2.5433 1.5685 1.3757
N 3.2266 2.3520 0.8697
H -3.3815 -1.6167 -0.8489
H -3.0768 -0.0672 -1.6652
H -2.3904 -1.5704 -2.3240
H -0.8549 0.8966 -1.3543
H -0.2583 -0.5609 -2.1758
H 1.4615 0.5396 -0.7821
H -0.2652 -0.3421 1.5721
H -0.1435 1.3199 1.0084
H 2.1807 -0.3598 2.0732
H 1.3506 0.9187 2.9542

COC[C@H](Br)COC(F)(F)F

{"conformer": "1", "shape": "C1-O2-C3-C4 -178°; O2-C3-C4-Br5 -178°; C3-C4-C6-O7 56°; C4-C6-O7-C8 -173°; C6-O7-C8-F9 -59°", "energy_above_the_lowest_kcal_per_mol": 0.00}
{"conformer": "2", "shape": "C1-O2-C3-C4 -178°; O2-C3-C4-Br5 67°; C3-C4-C6-O7 -63°; C4-C6-O7-C8 175°; C6-O7-C8-F9 -61°", "energy_above_the_lowest_kcal_per_mol": 0.21}
{"conformer": "3", "shape": "C1-O2-C3-C4 180°; O2-C3-C4-Br5 67°; C3-C4-C6-O7 -58°; C4-C6-O7-C8 -99°; C6-O7-C8-F9 -64°", "energy_above_the_lowest_kcal_per_mol": 0.38}
{"conformer": "4", "shape": "C1-O2-C3-C4 179°; O2-C3-C4-Br5 -177°; C3-C4-C6-O7 -173°; C4-C6-O7-C8 -178°; C6-O7-C8-F9 -179°", "energy_above_the_lowest_kcal_per_mol": 0.42}
{"conformer": "5", "shape": "C1-O2-C3-C4 82°; O2-C3-C4-Br5 -178°; C3-C4-C6-O7 -172°; C4-C6-O7-C8 -178°; C6-O7-C8-F9 61°", "energy_above_the_lowest_kcal_per_mol": 1.28}

19
COC[C@H](Br)COC(F)(F)F conformer 1, 0.00 kcal/mol
C 0.7998 -0.7690 -2.5788
O -0.0261 -0.0696 -1.6719
C 0.7188 0.8307 -0.8859
C -0.2561 1.4820 0.0728
Br 0.7195 2.7744 1.1482
C -0.9813 0.4910 0.9464
O -0.0010 -0.2885 1.6429
C -0.4948 -1.3161 2.3412
F -1.3794 -0.9291 3.2672
F -1.1219 -2.2096 1.5668
F 0.5057 -1.9257 2.9485
H 1.2947 -0.0798 -3.2686
H 1.5611 -1.3464 -2.0479
H 0.1617 -1.4439 -3.1405
H 1.4986 0.3078 -0.3245
H 1.1917 1.5959 -1.5091
H -0.9979 2.0564 -0.4760
H -1.5730 -0.1612 0.3045
H -1.6203 1.0007 1.6648

19
COC[C@H](Br)COC(F)(F)F conformer 2, 0.21 kcal/mol
C -0.7520 2.5021 -1.0920
O 0.1198 1.4668 -0.6948
C 0.0303 1.2186 0.6823
C 1.0163 0.1373 1.0557
Br 2.8443 0.7688 0.8482
C 0.8854 -1.1088 0.2097
O -0.4353 -1.6199 0.4756
C -0.7897 -2.6779 -0.2628
F -0.7971 -2.4119 -1.5724
F 0.0311 -3.7201 -0.0888
F -2.0077 -3.0439 0.0939
H -0.6468 2.6170 -2.1661
H -1.7905 2.2546 -0.8546
H -0.4906 3.4428 -0.5996
H 0.2400 2.1248 1.2603
H -0.9755 0.8660 0.9429
H 0.9099 -0.1055 2.1097
H 1.6271 -1.8502 0.4970
H 0.9809 -0.8606 -0.8444

19
COC[C@H](Br)COC(F)(F)F conformer 3, 0.38 kcal/mol
C -1.9880 2.1553 0.6059
O -0.9068 1.2986 0.8990
C -1.1622 -0.0161 0.4834
C 0.0306 -0.8816 0.8112
Br 0.2521 -1.0562 2.7379
C 1.3360 -0.3201 0.2811
O 1.2452 -0.1523 -1.1486
C 1.8063 -1.1223 -1.8760
F 3.1273 -1.2062 -1.6920
F 1.3088 -2.3361 -1.5904
F 1.5788 -0.8727 -3.1520
H -1.7195 3.1439 0.9636
H -2.1753 2.1974 -0.4706
H -2.8989 1.8226 1.1112
H -2.0566 -0.4166 0.9720
H -1.3164 -0.0502 -0.6027
H -0.1383 -1.8906 0.4470
H 2.1713 -0.9682 0.5337
H 1.5056 0.6713 0.6864

19
COC[C@H](Br)COC(F)(F)F conformer 4, 0.42 kcal/mol
C 0.9278 1.9660 -2.3173
O 0.2255 1.3699 -1.2469
C 1.0684 1.1343 -0.1439
C 0.2219 0.5124 0.9475
Br 1.3468 0.2841 2.5152
C -0.3524 -0.8089 0.5108
O -1.2547 -1.2512 1.5310
C -1.8099 -2.4475 1.3093
F -2.6351 -2.7141 2.3028
F -2.5019 -2.4879 0.1636
F -0.9032 -3.4287 1.2387
H 0.2181 2.1106 -3.1254
H 1.3447 2.9330 -2.0230
H 1.7411 1.3203 -2.6595
H 1.8872 0.4571 -0.4163
H 1.5088 2.0678 0.2193
H -0.5747 1.1882 1.2462
H 0.4388 -1.5451 0.3683
H -0.8974 -0.6602 -0.4205